Conformers of O[C@@H](C1CCNCC1)[C@@H]1C[C@@H]2CCC[C@H]2CS1 (computed, gas phase, atoms numbered as in the SMILES, hydrogens last, ±0.1 kcal/mol)

| conformer | shape | ΔE (kcal/mol) |
| --- | --- | --- |
| 1 | H18-O1-C2-C3 -78°; O1-C2-C3-C4 -58°; O1-C2-C9-C10 57°; C2 on C3 equatorial; C2 on C9 equatorial; C12 on C11 equatorial; C14 on C15 equatorial | 0.00 |
| 2 | H18-O1-C2-C3 -169°; O1-C2-C3-C4 65°; O1-C2-C9-C10 -172°; C2 on C3 equatorial; C2 on C9 equatorial; C12 on C11 equatorial; C14 on C15 equatorial | 0.07 |
| 3 | H18-O1-C2-C3 -169°; O1-C2-C3-C4 65°; O1-C2-C9-C10 -174°; C2 on C3 equatorial; C2 on C9 equatorial; C12 on C11 equatorial; C14 on C15 equatorial | 0.31 |
| 4 | H18-O1-C2-C3 -90°; O1-C2-C3-C4 57°; O1-C2-C9-C10 68°; C2 on C3 equatorial; C2 on C9 equatorial; C12 on C11 equatorial; C14 on C15 equatorial | 2.54 |
| 5 | H18-O1-C2-C3 -96°; O1-C2-C3-C4 -168°; O1-C2-C9-C10 70°; C2 on C3 equatorial; C2 on C9 equatorial; C12 on C11 equatorial; C14 on C15 equatorial | 2.63 |